Tautomers (computed, gas phase, 298.15 K, ±0.6 kcal/mol)

{"tautomer_a": "CS(=O)(=O)C1CC(SCc2cnc(NO)s2)CCCN1", "tautomer_b": "CS(=O)(=O)C1CC(SCc2c[nH]c(=NO)s2)CCCN1", "delta_h_a_to_b_kcal_per_mol": -1.5, "delta_g_a_to_b_kcal_per_mol": -1.7}
{"tautomer_a": "CS(=O)(=O)C1CCC(O)c2nc[nH]c21", "tautomer_b": "CS(=O)(=O)C1CCC(O)c2[nH]cnc21", "delta_h_a_to_b_kcal_per_mol": 1.0, "delta_g_a_to_b_kcal_per_mol": 1.0}
{"tautomer_a": "CS(=O)(=O)C1CCC1C(N)=O", "tautomer_b": "CS(=O)(=O)C1CCC1C(=N)O", "delta_h_a_to_b_kcal_per_mol": 14.6, "delta_g_a_to_b_kcal_per_mol": 14.7}
{"tautomer_a": "CS(=O)(=O)C1CCC1C(N)=O", "tautomer_b": "CS(=O)(=O)C1CCC1=C(N)O", "delta_h_a_to_b_kcal_per_mol": 21.1, "delta_g_a_to_b_kcal_per_mol": 21.1}